## Calculated electron affinities of radicals (gas phase, 298.15 K, machine-learned potential, ±0.02 eV)

radical,anion,electron affinity (eV)
[CH2]C(=O)NC=CC#N,[CH2-]C(=O)NC=CC#N,2.499
CC(=O)[N]C=CC#N,CC(=O)[N-]C=CC#N,3.253
CC([O])C(O)C1CO1,CC([O-])C(O)C1CO1,2.680
CC(O)C([O])C1CO1,CC(O)C([O-])C1CO1,2.787
CO[C](C)C=O,CO[C-](C)C=O,1.300
N#C[CH]SCC#N,N#C[CH-]SCC#N,2.519
[O]CC(CO)C1CCC1,[O-]CC(CO)C1CCC1,2.621
CC=C[CH]C#N,CC=C[CH-]C#N,1.525
[CH2]C(=O)NC1CCN1,[CH2-]C(=O)NC1CCN1,1.646
CC(=O)[N]C1CCN1,CC(=O)[N-]C1CCN1,2.846
CC(=O)NC1CC[N]1,CC(=O)NC1CC[N-]1,1.275